Calculated conformers of FC(F)C1=C[C@@H]1c1ccc(Cl)cc1 (gas phase, atoms numbered as in the SMILES, hydrogens last, ±0.004 eV)

| conformer | shape | ΔE (eV) |
| --- | --- | --- |
| 1 | F1-C2-C4-C5 -127°; C5-C6-C7-C8 -26° | 0.000 |
| 2 | F1-C2-C4-C5 122°; C5-C6-C7-C8 62° | 0.099 |